**Proton affinities (computed, gas phase, 298.15 K, ±0.5 kcal/mol)**

CSc1ccncc1CN

| ion formed | atom | proton affinity (kcal/mol) |
| --- | --- | --- |
| CSc1cc[nH+]cc1CN | N | 234.5 |
| CSc1ccncc1C[NH3+] | N | 222.3 |

O=C(O)C(NOC(F)(F)F)C1CC1

| ion formed | atom | proton affinity (kcal/mol) |
| --- | --- | --- |
| O=C(O)C([NH2+]OC(F)(F)F)C1CC1 | N | 202.5 |
| OC(=[OH+])C(NOC(F)(F)F)C1CC1 | O | 195.3 |
| O=C([OH2+])C(NOC(F)(F)F)C1CC1 | O | 177.5 |

Brc1ccnc(Br)n1

| ion formed | atom | proton affinity (kcal/mol) |
| --- | --- | --- |
| Brc1cc[nH+]c(Br)n1 | N | 207.2 |
| Brc1ccnc(Br)[nH+]1 | N | 204.8 |

NS(=O)(=O)c1sc(O)nc1CCO

| ion formed | atom | proton affinity (kcal/mol) |
| --- | --- | --- |
| NS(=O)(=O)c1sc(O)[nH+]c1CCO | N | 215.6 |
| NS(=O)(=[OH+])c1sc(O)nc1CCO | O | 204.1 |
| NS(=O)(=O)c1sc([OH2+])nc1CCO | O | 160.3 |

Nc1cccnc1-c1ccccc1

| ion formed | atom | proton affinity (kcal/mol) |
| --- | --- | --- |
| Nc1ccc[nH+]c1-c1ccccc1 | N | 234.0 |
| [NH3+]c1cccnc1-c1ccccc1 | N | 210.5 |

CSc1cc(C(C)=O)[nH]n1

| ion formed | atom | proton affinity (kcal/mol) |
| --- | --- | --- |
| CSc1cc(C(C)=O)[nH][nH+]1 | N | 213.8 |
| C[SH+]c1cc(C(C)=O)[nH]n1 | S | 197.5 |